Relaxed molecules, calculated positions (Å). Atoms in the order of the SMILES, hydrogens last

## N#CCC=C=CCS

{"atoms": ["N", "C", "C", "C", "C", "C", "C", "S", "H", "H", "H", "H", "H", "H", "H"],
 "positions": [[0.765, 2.417, -0.369], [1.452, 1.507, -0.18], [2.278, 0.33, 0.081], [1.451, -0.938, 0.138], [0.194, -0.98, -0.221], [-1.064, -0.905, -0.569], [-2.145, -0.494, 0.382], [-2.898, 1.082, -0.125], [2.796, 0.479, 1.028], [3.042, 0.257, -0.693], [1.958, -1.825, 0.495], [-1.348, -1.084, -1.599], [-2.966, -1.21, 0.374], [-1.762, -0.419, 1.396], [-1.757, 1.785, -0.141]]}

## CP(C)c1cccc(/C=C\[C@@H]2CO2)c1

{"atoms": ["C", "P", "C", "C", "C", "C", "C", "C", "C", "C", "C", "C", "O", "C", "H", "H", "H", "H", "H", "H", "H", "H", "H", "H", "H", "H", "H", "H", "H"],
 "positions": [[-0.86, 2.27, 2.212], [0.136, 0.824, 2.758], [-1.143, -0.485, 2.574], [1.13, 0.518, 1.248], [2.514, 0.405, 1.366], [3.305, 0.179, 0.241], [2.715, 0.049, -1.008], [1.325, 0.132, -1.15], [0.714, -0.016, -2.479], [-0.463, -0.603, -2.743], [-1.293, -1.292, -1.734], [-2.605, -1.838, -2.069], [-2.506, -0.622, -1.327], [0.551, 0.388, -0.017], [-0.209, 3.136, 2.099], [-1.597, 2.496, 2.983], [-1.379, 2.088, 1.272], [-1.643, -0.453, 1.604], [-1.891, -0.352, 3.356], [-0.682, -1.462, 2.71], [2.973, 0.503, 2.342], [4.379, 0.104, 0.341], [3.329, -0.127, -1.882], [1.278, 0.391, -3.31], [-0.833, -0.599, -3.76], [-0.758, -1.739, -0.903], [-2.991, -2.682, -1.513], [-2.978, -1.723, -3.079], [-0.518, 0.51, -0.134]]}